**Vibrations of N[C@@H]1C[C@@H]2N[C@@H]2[C@H]1/N=C/[C@H]1CCCC[C@H]2CCC[C@H]21, C16H27N3, calculated (isolated molecules, harmonic)**

Frequencies (harmonic, cm-1): 18, 38, 49, 62, 87, 125, 159, 182, 215, 239, 251, 266, 279, 297, 317, 335, 344, 360, 398, 416, 436, 470, 480, 522, 555, 603, 637, 690, 736, 750, 768, 822, 826, 828, 842, 852, 859, 873, 878, 895, 916, 934, 939, 963, 972, 991, 999, 1004, 1012, 1022, 1027, 1036, 1037, 1050, 1067, 1086, 1095, 1108, 1117, 1131, 1142, 1165, 1180, 1184, 1196, 1206, 1220, 1225, 1229, 1239, 1254, 1272, 1282, 1299, 1306, 1312, 1317, 1325, 1334, 1336, 1340, 1346, 1349, 1354, 1362, 1374, 1378, 1384, 1388, 1397, 1401, 1406, 1410, 1425, 1434, 1486, 1487, 1489, 1494, 1496, 1500, 1504, 1516, 1652, 1714, 2976, 2987, 3008, 3011, 3022, 3023, 3032, 3035, 3036, 3040, 3044, 3044, 3047, 3051, 3054, 3065, 3067, 3085, 3091, 3094, 3097, 3106, 3158, 3171, 3458, 3491, 3578
Zero-point energy: 1102 kJ/mol
Entropy at 298.15 K (vibrations below 60 cm^-1 counted as 60): 554.1 J/(mol K)
Rotational constants (GHz): 0.795, 0.184, 0.165